**Calculated conformers of CC(=O)Oc1cc(Cl)cc(Cc2ccccc2)c1 (gas phase, atoms numbered as in the SMILES, hydrogens last, from a machine-learned potential, ±0.1 kcal/mol)**

| conformer | shape | relative energy (kcal/mol) |
| --- | --- | --- |
| 1 | C1-C2-O4-C5 -179°; C2-O4-C5-C6 -124°; C9-C10-C11-C12 70°; C10-C11-C12-C13 53° | 0.00 |
| 2 | C1-C2-O4-C5 -179°; C2-O4-C5-C6 -124°; C9-C10-C11-C12 70°; C10-C11-C12-C13 63° | 0.05 |
| 3 | C1-C2-O4-C5 -180°; C2-O4-C5-C6 -63°; C9-C10-C11-C12 131°; C10-C11-C12-C13 119° | 0.29 |
| 4 | C1-C2-O4-C5 180°; C2-O4-C5-C6 -79°; C9-C10-C11-C12 -134°; C10-C11-C12-C13 -115° | 0.35 |
| 5 | C1-C2-O4-C5 180°; C2-O4-C5-C6 -96°; C9-C10-C11-C12 -116°; C10-C11-C12-C13 -114° | 0.42 |